Bond strengths, calculated (gas phase, 298.15 K, ±0.5 kcal/mol):

O=[N+]([O-])c1nccc(S)n1:

| bond | radicals formed | bond dissociation enthalpy (kcal/mol) |
| --- | --- | --- |
| C-S | O=[N+]([O-])c1n[c]ccn1 + [SH] | 86.7 |
| C-H | O=[N+]([O-])c1n[c]cc(S)n1 + [H] | 108.9 |
| C-H | O=[N+]([O-])c1nc[c]c(S)n1 + [H] | 116.1 |
| S-H | O=[N+]([O-])c1nccc([S])n1 + [H] | 89.9 |
| C-N | O=[N+][O-] + Sc1ccn[c]n1 | 63.3 |

OCc1ccnc(Br)n1:

| bond | radicals formed | bond dissociation enthalpy (kcal/mol) |
| --- | --- | --- |
| C-O | [OH] + [CH2]c1ccnc(Br)n1 | 84.7 |
| C-C | [CH2]O + Brc1n[c]ccn1 | 98.1 |
| C-Br | OCc1ccn[c]n1 + [Br] | 77.9 |
| O-H | [O]Cc1ccnc(Br)n1 + [H] | 106.3 |
| C-H | O[CH]c1ccnc(Br)n1 + [H] | 78.4 |
| C-H | OCc1[c]cnc(Br)n1 + [H] | 115.3 |
| C-H | OCc1c[c]nc(Br)n1 + [H] | 108.3 |

OCc1ccnc(C(F)(F)F)n1:

| bond | radicals formed | bond dissociation enthalpy (kcal/mol) |
| --- | --- | --- |
| C-O | [OH] + [CH2]c1ccnc(C(F)(F)F)n1 | 84.5 |
| C-C | [CH2]O + FC(F)(F)c1n[c]ccn1 | 98.2 |
| C-C | OCc1ccn[c]n1 + F[C](F)F | 103.3 |
| C-F | OCc1ccnc([C](F)F)n1 + [F] | 117.1 |
| O-H | [O]Cc1ccnc(C(F)(F)F)n1 + [H] | 106.2 |
| C-H | O[CH]c1ccnc(C(F)(F)F)n1 + [H] | 78.2 |
| C-H | OCc1[c]cnc(C(F)(F)F)n1 + [H] | 115.1 |
| C-H | OCc1c[c]nc(C(F)(F)F)n1 + [H] | 108.4 |

OCc1ccnc(C2CC2)n1:

| bond | radicals formed | bond dissociation enthalpy (kcal/mol) |
| --- | --- | --- |
| C-O | [OH] + [CH2]c1ccnc(C2CC2)n1 | 85.5 |
| C-C | [CH2]O + [c]1ccnc(C2CC2)n1 | 97.0 |
| C-C | OCc1ccn[c]n1 + [CH]1CC1 | 114.3 |
| O-H | [O]Cc1ccnc(C2CC2)n1 + [H] | 106.7 |
| C-H | O[CH]c1ccnc(C2CC2)n1 + [H] | 79.2 |
| C-H | OCc1[c]cnc(C2CC2)n1 + [H] | 114.9 |
| C-H | OCc1c[c]nc(C2CC2)n1 + [H] | 106.9 |
| C-H | OCc1ccnc([C]2CC2)n1 + [H] | 103.1 |
| C-H | OCc1ccnc(C2[CH]C2)n1 + [H] | 109.1 |